# Proton affinities, calculated (gas phase, 298.15 K, ±0.5 kcal/mol)

## O=CCc1cnc[nH]1

| ion formed | atom | proton affinity (kcal/mol) |
| --- | --- | --- |
| O=CCc1c[nH+]c[nH]1 | N | 230.6 |
| [OH+]=CCc1cnc[nH]1 | O | 188.6 |

## O=CCc1nnc[nH]1

| ion formed | atom | proton affinity (kcal/mol) |
| --- | --- | --- |
| O=CCc1n[nH+]c[nH]1 | N | 223.9 |
| O=CCc1[nH]cn[nH+]1 | N | 222.6 |

## O=CN(O)c1cnon1

| ion formed | atom | proton affinity (kcal/mol) |
| --- | --- | --- |
| O=CN(O)c1cno[nH+]1 | N | 190.4 |
| ON(C=[OH+])c1cnon1 | O | 187.6 |
| O=CN(O)c1c[nH+]on1 | N | 186.4 |
| O=CN([OH2+])c1cnon1 | O | 158.9 |

## O=CN(O)c1nccs1

| ion formed | atom | proton affinity (kcal/mol) |
| --- | --- | --- |
| O=CN(O)c1[nH+]ccs1 | N | 212.7 |
| ON(C=[OH+])c1nccs1 | O | 206.3 |

## O=CN1CCCNC1

| ion formed | atom | proton affinity (kcal/mol) |
| --- | --- | --- |
| O=CN1CCC[NH2+]C1 | N | 219.5 |
| [OH+]=CN1CCCNC1 | O | 214.5 |

## O=CN1CCSC1

| ion formed | atom | proton affinity (kcal/mol) |
| --- | --- | --- |
| [OH+]=CN1CCSC1 | O | 210.3 |
| O=CN1CC[SH+]C1 | S | 194.2 |